## Bond strengths, computed (gas phase, 298.15 K, some bonds left out, from a machine-learned potential, ±2 kJ/mol)

### c1cc2cnoc2nn1

bond	radicals formed	bond dissociation enthalpy (kJ/mol)
C-H	[c]1noc2nnccc12 + [H] (hydrogen atom)	487.8
C-H	[c]1cnnc2oncc12 + [H] (hydrogen atom)	469.4
C-H	[c]1cc2cnoc2nn1 + [H] (hydrogen atom)	463.0

### OCC(CO)CC1CCC1

bond	radicals formed	bond dissociation enthalpy (kJ/mol)
O-H	[O]CC(CO)CC1CCC1 + [H] (hydrogen atom)	439.2
C-H	OCC(CO)CC1[CH]CC1 + [H] (hydrogen atom)	419.8
C-H	OCC(CO)CC1C[CH]C1 + [H] (hydrogen atom)	418.5
C-H	OC[C](CO)CC1CCC1 + [H] (hydrogen atom)	411.4
C-H	OCC([CH]C1CCC1)CO + [H] (hydrogen atom)	409.0
C-H	OCC(CO)C[C]1CCC1 + [H] (hydrogen atom)	408.7
C-O	[OH] (hydroxyl radical) + [CH2]C(CO)CC1CCC1	398.5
C-H	O[CH]C(CO)CC1CCC1 + [H] (hydrogen atom)	391.0
C-C	[CH2]C(CO)CO + [CH]1CCC1	376.3
C-C	OC[CH]CO + [CH2]C1CCC1	370.7
C-C	[CH2]O + OC[CH]CC1CCC1	363.7

### NCc1cnc(C=O)nc1

bond	radicals formed	bond dissociation enthalpy (kJ/mol)
C-H	NCc1[c]nc(C=O)nc1 + [H] (hydrogen atom)	444.0
N-H	[NH]Cc1cnc(C=O)nc1 + [H] (hydrogen atom)	420.4
C-C	[CH2]N + O=Cc1nc[c]cn1	409.2
C-C	NCc1cn[c]nc1 + [CH]=O (formyl radical)	383.7
C-H	NCc1cnc([C]=O)nc1 + [H] (hydrogen atom)	383.2
C-H	N[CH]c1cnc(C=O)nc1 + [H] (hydrogen atom)	324.9
C-N	[NH2] (amino radical) + [CH2]c1cnc(C=O)nc1	304.8

### NC(=O)c1ccc2ccc([N+](=O)[O-])cc2n1

bond	radicals formed	bond dissociation enthalpy (kJ/mol)
C-H	NC(=O)c1ccc2ccc([N+](=O)[O-])[c]c2n1 + [H] (hydrogen atom)	492.5
C-H	NC(=O)c1[c]cc2ccc([N+](=O)[O-])cc2n1 + [H] (hydrogen atom)	485.5
C-H	NC(=O)c1ccc2c[c]c([N+](=O)[O-])cc2n1 + [H] (hydrogen atom)	485.2
C-H	NC(=O)c1ccc2[c]cc([N+](=O)[O-])cc2n1 + [H] (hydrogen atom)	476.3
C-H	NC(=O)c1c[c]c2ccc([N+](=O)[O-])cc2n1 + [H] (hydrogen atom)	473.1
C-N	[NH2] (amino radical) + O=[C]c1ccc2ccc([N+](=O)[O-])cc2n1	441.9
C-C	N[C]=O + O=[N+]([O-])c1ccc2cc[c]nc2c1	414.5
C-N	NC(=O)c1ccc2cc[c]cc2n1 + O=[N+][O-]	303.1

### COCNC(=O)CC(C)C

bond	radicals formed	bond dissociation enthalpy (kJ/mol)
N-H	COC[N]C(=O)CC(C)C + [H] (hydrogen atom)	450.0
C-H	[CH2]C(C)CC(=O)NCOC + [H] (hydrogen atom)	422.3
C-H	[CH2]OCNC(=O)CC(C)C + [H] (hydrogen atom)	402.9
C-N	COC[NH] + CC(C)C[C]=O	401.5
C-H	COCNC(=O)C[C](C)C + [H] (hydrogen atom)	399.5
C-N	[CH2]OC + CC(C)CC([NH])=O	397.9
C-H	CO[CH]NC(=O)CC(C)C + [H] (hydrogen atom)	390.8
C-H	COCNC(=O)[CH]C(C)C + [H] (hydrogen atom)	390.5
C-C	C[CH]CC(=O)NCOC + [CH3] (methyl radical)	367.9
C-C	COCN[C]=O + [CH2]C(C)C	364.1
C-C	[CH2]C(=O)NCOC + C[CH]C (isopropyl radical)	350.3
C-O	[CH3] (methyl radical) + CC(C)CC(=O)NC[O]	348.4
C-O	C[O] (methoxy radical) + [CH2]NC(=O)CC(C)C	340.6

### OCCC=CB(O)O

bond	radicals formed	bond dissociation enthalpy (kJ/mol)
B-O	O[B]C=CCCO + [OH] (hydroxyl radical)	618.9
C-B	[CH]=CCCO + O[B]O	486.8
O-H	[O]B(O)C=CCCO + [H] (hydrogen atom)	484.3
C-H	OCC[C]=CB(O)O + [H] (hydrogen atom)	450.0
O-H	[O]CCC=CB(O)O + [H] (hydrogen atom)	444.2
C-H	OCCC=[C]B(O)O + [H] (hydrogen atom)	433.2
C-C	[CH2]CO + [CH]=CB(O)O	418.3
C-H	O[CH]CC=CB(O)O + [H] (hydrogen atom)	400.2
C-O	[OH] (hydroxyl radical) + [CH2]CC=CB(O)O	399.7
C-H	OC[CH]C=CB(O)O + [H] (hydrogen atom)	356.5
C-C	[CH2]O + [CH2]C=CB(O)O	299.3

### CSC(=O)CC(C)C

bond	radicals formed	bond dissociation enthalpy (kJ/mol)
C-H	[CH2]C(C)CC(=O)SC + [H] (hydrogen atom)	426.2
C-H	CSC(=O)C[C](C)C + [H] (hydrogen atom)	404.4
C-H	[CH2]SC(=O)CC(C)C + [H] (hydrogen atom)	399.7
C-H	CSC(=O)[CH]C(C)C + [H] (hydrogen atom)	389.1
C-C	C[CH]CC(=O)SC + [CH3] (methyl radical)	370.6
C-C	CS[C]=O + [CH2]C(C)C	350.0
C-C	[CH2]C(=O)SC + C[CH]C (isopropyl radical)	349.8
C-S	[CH3] (methyl radical) + CC(C)CC(=O)[S]	325.1
C-S	C[S] + CC(C)C[C]=O	315.1